Reaction enthalpies from bond strengths, calculated (isolated molecules, 298.15 K, bond dissociation enthalpies in kJ/mol, ±2 kJ/mol)

CCN1CCC(C(=O)OC)CC1=O + hydrogen bromide (Br) -> bromomethane (CBr) + COC(=O)C1CCN(C)C(=O)C1; broken C-C in CCN1CCC(C(=O)OC)CC1=O 350, Br-H in hydrogen bromide (Br) 365; formed C-Br in bromomethane (CBr) 294, C-H in COC(=O)C1CCN(C)C(=O)C1 393; ΔH 715 - 687 = 28 kJ/mol